# Molecules in contact, computed (isolated molecules, best geometry found, against the relaxed molecules far apart, ±0.004 eV)

{"pair": "Cc1ccccc1 with C=CC=O", "binding_energy_ev": 0.189, "closest_contact": "H···O 2.50 Å"}

23
Cc1ccccc1 and C=CC=O, binding energy 0.189 eV
C 2.57 -0.66 -0.37
C 1.18 -0.58 -0.94
C 0.72 0.59 -1.54
C -0.58 0.68 -2.03
C -1.44 -0.41 -1.92
C -0.99 -1.58 -1.32
C 0.31 -1.66 -0.84
H 3.06 -1.59 -0.68
H 2.53 -0.65 0.72
H 3.18 0.17 -0.70
H 1.38 1.44 -1.63
H -0.92 1.59 -2.50
H -2.45 -0.34 -2.30
H -1.65 -2.43 -1.23
H 0.65 -2.58 -0.37
C -1.95 1.63 1.94
C -0.98 0.74 1.73
C 0.06 0.55 2.75
O 0.99 -0.22 2.64
H -1.99 2.20 2.86
H -2.73 1.80 1.22
H -0.91 0.15 0.83
H -0.05 1.17 3.66